Bond lengths and angles (calculated, gas phase, atoms numbered as in the SMILES, hydrogens last)

C=CCC1=C[C@@H](C(C)=O)C1:

{"bond": "C1=C2", "length_angstrom": 1.332}
{"bond": "C2-C3", "length_angstrom": 1.502}
{"bond": "C3-C4", "length_angstrom": 1.490}
{"bond": "C4=C5", "length_angstrom": 1.341}
{"bond": "C5-C6", "length_angstrom": 1.517}
{"bond": "C6-C7", "length_angstrom": 1.510}
{"bond": "C7-C8", "length_angstrom": 1.509}
{"bond": "C7=O9", "length_angstrom": 1.213}
{"bond": "C6-C10", "length_angstrom": 1.573}
{"bond": "C10-C4", "length_angstrom": 1.514}
{"bond": "C1-H11", "length_angstrom": 1.082}
{"bond": "C1-H12", "length_angstrom": 1.080}
{"bond": "C2-H13", "length_angstrom": 1.085}
{"bond": "C3-H14", "length_angstrom": 1.092}
{"bond": "C3-H15", "length_angstrom": 1.092}
{"bond": "C5-H16", "length_angstrom": 1.082}
{"bond": "C6-H17", "length_angstrom": 1.089}
{"bond": "C8-H18", "length_angstrom": 1.085}
{"bond": "C8-H19", "length_angstrom": 1.089}
{"bond": "C8-H20", "length_angstrom": 1.091}
{"bond": "C10-H21", "length_angstrom": 1.089}
{"bond": "C10-H22", "length_angstrom": 1.091}

{"angle": "C1-C2-C3", "value_degrees": 124.3}
{"angle": "C2-C3-C4", "value_degrees": 111.0}
{"angle": "C3-C4-C5", "value_degrees": 135.2}
{"angle": "C3-C4-C10", "value_degrees": 130.7}
{"angle": "C5-C4-C10", "value_degrees": 94.0}
{"angle": "C4-C5-C6", "value_degrees": 94.7}
{"angle": "C5-C6-C7", "value_degrees": 117.6}
{"angle": "C5-C6-C10", "value_degrees": 85.2}
{"angle": "C7-C6-C10", "value_degrees": 114.0}
{"angle": "C6-C7-C8", "value_degrees": 117.5}
{"angle": "C6-C7-O9", "value_degrees": 121.0}
{"angle": "C8-C7-O9", "value_degrees": 121.5}
{"angle": "C6-C10-C4", "value_degrees": 86.0}

C=CCC1=C[C@@H](C)C1:

{"bond": "C1=C2", "length_angstrom": 1.332}
{"bond": "C2-C3", "length_angstrom": 1.501}
{"bond": "C3-C4", "length_angstrom": 1.491}
{"bond": "C4=C5", "length_angstrom": 1.342}
{"bond": "C5-C6", "length_angstrom": 1.517}
{"bond": "C6-C7", "length_angstrom": 1.516}
{"bond": "C6-C8", "length_angstrom": 1.564}
{"bond": "C8-C4", "length_angstrom": 1.516}
{"bond": "C1-H9", "length_angstrom": 1.082}
{"bond": "C1-H10", "length_angstrom": 1.080}
{"bond": "C2-H11", "length_angstrom": 1.085}
{"bond": "C3-H12", "length_angstrom": 1.092}
{"bond": "C3-H13", "length_angstrom": 1.093}
{"bond": "C5-H14", "length_angstrom": 1.082}
{"bond": "C6-H15", "length_angstrom": 1.092}
{"bond": "C7-H16", "length_angstrom": 1.090}
{"bond": "C7-H17", "length_angstrom": 1.090}
{"bond": "C7-H18", "length_angstrom": 1.091}
{"bond": "C8-H19", "length_angstrom": 1.091}
{"bond": "C8-H20", "length_angstrom": 1.091}

{"angle": "C1-C2-C3", "value_degrees": 124.3}
{"angle": "C2-C3-C4", "value_degrees": 111.5}
{"angle": "C3-C4-C5", "value_degrees": 135.1}
{"angle": "C3-C4-C8", "value_degrees": 130.8}
{"angle": "C5-C4-C8", "value_degrees": 94.1}
{"angle": "C4-C5-C6", "value_degrees": 94.4}
{"angle": "C5-C6-C7", "value_degrees": 116.8}
{"angle": "C5-C6-C8", "value_degrees": 85.6}
{"angle": "C7-C6-C8", "value_degrees": 115.8}
{"angle": "C6-C8-C4", "value_degrees": 85.9}

C=CCC1=C[C@@H]([C@H]2CO2)C1:

{"bond": "C1=C2", "length_angstrom": 1.332}
{"bond": "C2-C3", "length_angstrom": 1.508}
{"bond": "C3-C4", "length_angstrom": 1.486}
{"bond": "C4=C5", "length_angstrom": 1.340}
{"bond": "C5-C6", "length_angstrom": 1.515}
{"bond": "C6-C7", "length_angstrom": 1.500}
{"bond": "C7-C8", "length_angstrom": 1.462}
{"bond": "C8-O9", "length_angstrom": 1.431}
{"bond": "C6-C10", "length_angstrom": 1.567}
{"bond": "C10-C4", "length_angstrom": 1.516}
{"bond": "O9-C7", "length_angstrom": 1.431}
{"bond": "C1-H11", "length_angstrom": 1.083}
{"bond": "C1-H12", "length_angstrom": 1.081}
{"bond": "C2-H13", "length_angstrom": 1.084}
{"bond": "C3-H14", "length_angstrom": 1.094}
{"bond": "C3-H15", "length_angstrom": 1.093}
{"bond": "C5-H16", "length_angstrom": 1.082}
{"bond": "C6-H17", "length_angstrom": 1.092}
{"bond": "C7-H18", "length_angstrom": 1.086}
{"bond": "C8-H19", "length_angstrom": 1.083}
{"bond": "C8-H20", "length_angstrom": 1.082}
{"bond": "C10-H21", "length_angstrom": 1.090}
{"bond": "C10-H22", "length_angstrom": 1.090}

{"angle": "C1-C2-C3", "value_degrees": 125.1}
{"angle": "C2-C3-C4", "value_degrees": 113.3}
{"angle": "C3-C4-C5", "value_degrees": 134.8}
{"angle": "C3-C4-C10", "value_degrees": 131.0}
{"angle": "C5-C4-C10", "value_degrees": 94.2}
{"angle": "C4-C5-C6", "value_degrees": 94.4}
{"angle": "C5-C6-C7", "value_degrees": 117.6}
{"angle": "C5-C6-C10", "value_degrees": 85.7}
{"angle": "C7-C6-C10", "value_degrees": 113.9}
{"angle": "C6-C7-C8", "value_degrees": 122.7}
{"angle": "C6-C7-O9", "value_degrees": 116.1}
{"angle": "C8-C7-O9", "value_degrees": 59.3}
{"angle": "C7-C8-O9", "value_degrees": 59.3}
{"angle": "C8-O9-C7", "value_degrees": 61.4}

C=CCC1=C[C@@H](CN)C1:

{"bond": "C1=C2", "length_angstrom": 1.332}
{"bond": "C2-C3", "length_angstrom": 1.502}
{"bond": "C3-C4", "length_angstrom": 1.491}
{"bond": "C4=C5", "length_angstrom": 1.342}
{"bond": "C5-C6", "length_angstrom": 1.516}
{"bond": "C6-C7", "length_angstrom": 1.519}
{"bond": "C7-N8", "length_angstrom": 1.460}
{"bond": "C6-C9", "length_angstrom": 1.565}
{"bond": "C9-C4", "length_angstrom": 1.516}
{"bond": "C1-H10", "length_angstrom": 1.080}
{"bond": "C1-H11", "length_angstrom": 1.082}
{"bond": "C2-H12", "length_angstrom": 1.085}
{"bond": "C3-H13", "length_angstrom": 1.092}
{"bond": "C3-H14", "length_angstrom": 1.093}
{"bond": "C5-H15", "length_angstrom": 1.082}
{"bond": "C6-H16", "length_angstrom": 1.094}
{"bond": "C7-H17", "length_angstrom": 1.092}
{"bond": "C7-H18", "length_angstrom": 1.092}
{"bond": "N8-H19", "length_angstrom": 1.012}
{"bond": "N8-H20", "length_angstrom": 1.012}
{"bond": "C9-H21", "length_angstrom": 1.091}
{"bond": "C9-H22", "length_angstrom": 1.092}

{"angle": "C1-C2-C3", "value_degrees": 124.3}
{"angle": "C2-C3-C4", "value_degrees": 111.5}
{"angle": "C3-C4-C5", "value_degrees": 135.1}
{"angle": "C3-C4-C9", "value_degrees": 130.7}
{"angle": "C5-C4-C9", "value_degrees": 94.2}
{"angle": "C4-C5-C6", "value_degrees": 94.3}
{"angle": "C5-C6-C7", "value_degrees": 116.8}
{"angle": "C5-C6-C9", "value_degrees": 85.7}
{"angle": "C7-C6-C9", "value_degrees": 115.1}
{"angle": "C6-C7-N8", "value_degrees": 115.2}
{"angle": "C6-C9-C4", "value_degrees": 85.8}